# Conformers (computed, isolated molecules, atoms numbered as in the SMILES, hydrogens last, ±0.004 eV)

## O[C@@H](C1CCCC1)[C@@H]1C[C@H](C(F)F)[C@H]2CNC[C@H]12

conformer: shape | relative energy (eV)
- 1: H19-O1-C2-C3 57°; O1-C2-C3-C4 -59°; O1-C2-C8-C9 -179°; C9-C10-C11-F12 60° | 0.000
- 2: H19-O1-C2-C3 62°; O1-C2-C3-C4 -175°; O1-C2-C8-C9 65°; C9-C10-C11-F12 -58° | 0.013
- 3: H19-O1-C2-C3 59°; O1-C2-C3-C4 -61°; O1-C2-C8-C9 64°; C9-C10-C11-F12 180° | 0.013
- 4: H19-O1-C2-C3 49°; O1-C2-C3-C4 -176°; O1-C2-C8-C9 172°; C9-C10-C11-F12 63° | 0.069
- 5: H19-O1-C2-C3 64°; O1-C2-C3-C4 57°; O1-C2-C8-C9 78°; C9-C10-C11-F12 63° | 0.101

## O[C@@H](C1CCCC1)[C@H]1CCCc2ncncc2C1

- 1: H19-O1-C2-C3 53°; O1-C2-C3-C4 -64°; O1-C2-C8-C9 -66° | 0.000
- 2: H19-O1-C2-C3 -52°; O1-C2-C3-C4 -59°; O1-C2-C8-C9 -68° | 0.036
- 3: H19-O1-C2-C3 -63°; O1-C2-C3-C4 68°; O1-C2-C8-C9 55° | 0.089
- 4: H19-O1-C2-C3 172°; O1-C2-C3-C4 -177°; O1-C2-C8-C9 28° | 0.139
- 5: H19-O1-C2-C3 -45°; O1-C2-C3-C4 -175°; O1-C2-C8-C9 154° | 0.139

## O[C@@H](C1CCCC1)[C@H]1CCSc2ccccc21

- 1: H18-O1-C2-C3 57°; O1-C2-C3-C4 -66°; O1-C2-C8-C9 51° | 0.000
- 2: H18-O1-C2-C3 53°; O1-C2-C3-C4 -164°; O1-C2-C8-C9 55° | 0.031
- 3: H18-O1-C2-C3 172°; O1-C2-C3-C4 -76°; O1-C2-C8-C9 -69° | 0.050
- 4: H18-O1-C2-C3 50°; O1-C2-C3-C4 -177°; O1-C2-C8-C9 144° | 0.118